Calculated vibrations (gas phase, harmonic):

O=Cc1cccc(/C=C\C(F)(F)F)c1, C10H7F3O:

Harmonic vibrations (cm^-1): 25, 57, 88, 122, 131, 162, 227, 243, 289, 333, 428, 443, 462, 492, 515, 564, 585, 626, 656, 703, 726, 756, 780, 818, 872, 934, 949, 958, 1000, 1009, 1016, 1022, 1115, 1150, 1170, 1180, 1194, 1237, 1265, 1308, 1339, 1348, 1412, 1444, 1482, 1523, 1634, 1650, 1708, 1757, 2935, 3161, 3177, 3188, 3203, 3210, 3222
Zero-point energy: 388.8 kJ/mol
Entropy at 298.15 K (vibrations below 60 cm^-1 counted as 60): 457.5 J/(mol K)
Rotational constants (GHz): 1.674, 0.334, 0.303

N#C[C@@](N)(CF)CC(=O)O, C5H7FN2O2:

Harmonic vibrations (cm^-1): 43, 93, 111, 134, 183, 195, 274, 325, 352, 398, 412, 451, 524, 576, 621, 661, 714, 754, 892, 894, 954, 980, 1037, 1101, 1153, 1168, 1252, 1259, 1294, 1329, 1357, 1427, 1438, 1454, 1503, 1656, 1821, 2280, 3063, 3069, 3117, 3136, 3510, 3597, 3768
Zero-point energy: 336.9 kJ/mol
Entropy at 298.15 K (vibrations below 60 cm^-1 counted as 60): 415.6 J/(mol K)
Rotational constants (GHz): 2.298, 0.855, 0.776

CSC[C@@](C)(CC#N)c1ccn(C(C)=O)c1C(N)=O, C13H17N3O2S:

Harmonic vibrations (cm^-1): 38, 41, 50, 62, 78, 89, 102, 108, 137, 154, 163, 171, 178, 195, 229, 230, 267, 297, 304, 306, 347, 356, 373, 382, 406, 422, 466, 484, 535, 560, 570, 585, 607, 642, 661, 696, 710, 716, 763, 777, 788, 849, 876, 892, 928, 946, 957, 973, 984, 1008, 1015, 1062, 1064, 1115, 1126, 1133, 1154, 1170, 1190, 1224, 1257, 1304, 1326, 1337, 1347, 1362, 1372, 1391, 1410, 1414, 1454, 1468, 1471, 1484, 1485, 1493, 1497, 1502, 1520, 1529, 1613, 1636, 1745, 1787, 2294, 3035, 3038, 3046, 3060, 3063, 3104, 3111, 3114, 3130, 3134, 3138, 3147, 3180, 3264, 3292, 3589, 3724
Zero-point energy: 755.9 kJ/mol
Entropy at 298.15 K (vibrations below 60 cm^-1 counted as 60): 616.9 J/(mol K)
Rotational constants (GHz): 0.443, 0.320, 0.261

C=CN(C)Cc1ccc([N+](=O)[O-])cc1, C10H12N2O2:

Harmonic vibrations (cm^-1): 26, 48, 54, 64, 134, 166, 225, 238, 283, 291, 311, 352, 369, 419, 444, 481, 528, 599, 639, 661, 700, 710, 755, 820, 828, 845, 856, 870, 875, 979, 992, 997, 1005, 1031, 1036, 1104, 1119, 1134, 1150, 1192, 1228, 1235, 1284, 1308, 1334, 1342, 1374, 1386, 1410, 1443, 1449, 1474, 1493, 1500, 1522, 1534, 1585, 1651, 1656, 1684, 2969, 2983, 3066, 3093, 3137, 3166, 3179, 3184, 3200, 3234, 3235, 3268
Zero-point energy: 549.9 kJ/mol
Entropy at 298.15 K (vibrations below 60 cm^-1 counted as 60): 477.9 J/(mol K)
Rotational constants (GHz): 2.352, 0.277, 0.263

N#Cc1cccc(C(=O)NCCO)c1, C10H10N2O2:

Harmonic vibrations (cm^-1): 29, 51, 75, 87, 137, 156, 176, 193, 272, 310, 382, 394, 404, 448, 471, 486, 513, 564, 585, 604, 679, 697, 762, 776, 828, 834, 909, 923, 959, 991, 1014, 1015, 1055, 1099, 1111, 1135, 1161, 1188, 1231, 1260, 1294, 1310, 1337, 1347, 1382, 1403, 1453, 1477, 1483, 1510, 1516, 1570, 1630, 1651, 1722, 2282, 2999, 3051, 3086, 3116, 3194, 3200, 3213, 3220, 3657, 3697
Zero-point energy: 495.1 kJ/mol
Entropy at 298.15 K (vibrations below 60 cm^-1 counted as 60): 474.4 J/(mol K)
Rotational constants (GHz): 1.457, 0.335, 0.284

CC/N=C\CC(C)C, C7H15N:

Harmonic vibrations (cm^-1): 34, 57, 80, 158, 231, 234, 265, 284, 339, 374, 408, 435, 554, 598, 814, 816, 865, 891, 929, 939, 966, 985, 1019, 1058, 1124, 1147, 1160, 1194, 1202, 1254, 1295, 1299, 1367, 1370, 1381, 1406, 1407, 1422, 1426, 1479, 1494, 1497, 1501, 1508, 1511, 1516, 1540, 1713, 3016, 3025, 3026, 3028, 3033, 3040, 3071, 3084, 3095, 3097, 3104, 3111, 3115, 3119, 3128
Zero-point energy: 554.1 kJ/mol
Entropy at 298.15 K (vibrations below 60 cm^-1 counted as 60): 410.7 J/(mol K)
Rotational constants (GHz): 3.744, 0.973, 0.951